Computed conformers of CC(=O)O/C=C(\O)CCCO (gas phase, atoms numbered as in the SMILES, hydrogens last, ±0.4 kJ/mol)

conformer: shape, energy above the lowest (kJ/mol)
1: C1-C2-O4-C5 -175°; C2-O4-C5-C6 69°; C5-C6-O7-H16 -118°; C5-C6-C8-C9 125°; C6-C8-C9-C10 -47°; hydrogen bond O7-H···O11 1.95 Å; hydrogen bond O11-H···O3 1.90 Å, 0.0
2: C1-C2-O4-C5 178°; C2-O4-C5-C6 175°; C5-C6-O7-H16 174°; C5-C6-C8-C9 -105°; C6-C8-C9-C10 -49°; hydrogen bond O7-H···O11 1.92 Å, 5.6